## Vibrations of C[Si](C)(C)c1nnncc1C(=O)Nc1ccc2ccccc2c1, C17H18N4OSi (calculated, isolated molecules, harmonic)

Frequencies (harmonic, cm-1): 17, 21, 38, 51, 57, 83, 108, 130, 132, 150, 155, 165, 171, 180, 181, 190, 213, 231, 249, 290, 307, 334, 353, 379, 406, 420, 459, 478, 484, 522, 536, 561, 578, 627, 637, 650, 690, 703, 708, 713, 727, 755, 760, 774, 775, 776, 780, 790, 818, 823, 872, 873, 875, 876, 902, 918, 930, 942, 963, 965, 979, 985, 999, 1039, 1061, 1136, 1150, 1160, 1176, 1183, 1205, 1230, 1247, 1276, 1286, 1289, 1290, 1297, 1317, 1381, 1392, 1399, 1428, 1454, 1459, 1461, 1466, 1469, 1473, 1482, 1508, 1525, 1543, 1578, 1587, 1630, 1650, 1681, 1740, 3028, 3031, 3032, 3102, 3110, 3112, 3133, 3134, 3137, 3165, 3168, 3176, 3181, 3190, 3195, 3207, 3241, 3620
Zero-point energy: 836.3 kJ/mol
Entropy at 298.15 K (vibrations below 60 cm^-1 counted as 60): 653.3 J/(mol K)
Rotational constants (GHz): 0.516, 0.113, 0.101